Computed conformers (isolated molecules, atoms numbered as in the SMILES, hydrogens last, ±0.4 kJ/mol)

c1cnnc(Cc2ncc3cccnc3n2)c1:

conformer: shape | relative energy (kJ/mol)
1: N4-C5-C6-C7 118°; C5-C6-C7-N8 -100° | 0.00
2: N4-C5-C6-C7 -112°; C5-C6-C7-N8 119° | 0.46
3: N4-C5-C6-C7 110°; C5-C6-C7-N8 -155° | 1.27
4: N4-C5-C6-C7 -106°; C5-C6-C7-N8 -65° | 3.18

c1cnnc(Cc2nnc3cncnc3n2)c1:

1: N4-C5-C6-C7 110°; C5-C6-C7-N8 -109° | 0.00
2: N4-C5-C6-C7 106°; C5-C6-C7-N8 72° | 0.14
3: N4-C5-C6-C7 96°; C5-C6-C7-N8 62° | 0.27

c1cnnc(/N=N/[C@@H]2C[C@@H]3CCOC[C@@H]32)c1:

1: N4-C5-N6-N7 -167°; N6-N7-C8-C9 -124° | 0.00
2: N4-C5-N6-N7 156°; N6-N7-C8-C9 -133° | 0.61
3: N4-C5-N6-N7 -170°; N6-N7-C8-C9 136° | 2.13
4: N4-C5-N6-N7 43°; N6-N7-C8-C9 -129° | 4.98
5: N4-C5-N6-N7 -146°; N6-N7-C8-C9 167° | 10.02

c1cnnc(/N=N/[C@@H]2C[C@@H]3CCOC[C@H]32)c1:

1: N4-C5-N6-N7 -164°; N6-N7-C8-C9 -129°; C9 on C10 equatorial; C8 on C15 equatorial | 0.00
2: N4-C5-N6-N7 164°; N6-N7-C8-C9 -127°; C9 on C10 equatorial; C8 on C15 equatorial | 0.12
3: N4-C5-N6-N7 -157°; N6-N7-C8-C9 125°; C9 on C10 equatorial; C8 on C15 equatorial | 0.76
4: N4-C5-N6-N7 44°; N6-N7-C8-C9 -128°; C9 on C10 equatorial; C8 on C15 equatorial | 6.28

c1cnnc(/N=N/[C@@H]2C[C@H]3CCOC[C@@H]32)c1:

1: N4-C5-N6-N7 160°; N6-N7-C8-C9 -135°; C9 on C10 equatorial; C8 on C15 equatorial | 0.00
2: N4-C5-N6-N7 173°; N6-N7-C8-C9 -132°; C9 on C10 equatorial; C8 on C15 equatorial | 0.00
3: N4-C5-N6-N7 43°; N6-N7-C8-C9 -138°; C9 on C10 equatorial; C8 on C15 equatorial | 2.72
4: N4-C5-N6-N7 -44°; N6-N7-C8-C9 -132°; C9 on C10 equatorial; C8 on C15 equatorial | 3.60

c1cnnc(/N=N/[C@@H]2CC[C@@H]3[C@H]4C[C@H]4CCN[C@@H]3C2)c1:

1: N4-C5-N6-N7 -156°; N6-N7-C8-C9 -111°; N7 on C8 equatorial; C12 on C11 axial; N17 on C18 equatorial | 0.00
2: N4-C5-N6-N7 164°; N6-N7-C8-C9 -119°; N7 on C8 equatorial; C12 on C11 axial; N17 on C18 equatorial | 0.24
3: N4-C5-N6-N7 178°; N6-N7-C8-C9 11°; N7 on C8 equatorial; C12 on C11 axial; N17 on C18 equatorial | 4.10
4: N4-C5-N6-N7 157°; N6-N7-C8-C9 111°; N7 on C8 equatorial; C12 on C11 axial; N17 on C18 equatorial | 4.39
5: N4-C5-N6-N7 -45°; N6-N7-C8-C9 -112°; N7 on C8 equatorial; C12 on C11 axial; N17 on C18 equatorial | 5.32